# Conformers of O=C(/C=C(\O)c1cccs1)CO, computed (gas phase, atoms numbered as in the SMILES, hydrogens last, from a machine-learned potential, ±0.1 kcal/mol)

conformer: shape, ΔE (kcal/mol)
1: O1-C2-C3-C4 1°; C3-C4-O5-H14 0°; C3-C4-C6-C7 -179°; O1-C2-C11-O12 0°; C2-C11-O12-H20 -1°; hydrogen bond O5-H···O1 1.67 Å; hydrogen bond O12-H···O1 2.00 Å, 0.00
2: O1-C2-C3-C4 0°; C3-C4-O5-H14 0°; C3-C4-C6-C7 -2°; O1-C2-C11-O12 -1°; C2-C11-O12-H20 1°; hydrogen bond O5-H···O1 1.66 Å; hydrogen bond O12-H···O1 2.00 Å, 0.34
3: O1-C2-C3-C4 -1°; C3-C4-O5-H14 1°; C3-C4-C6-C7 -178°; O1-C2-C11-O12 171°; C2-C11-O12-H20 -76°; hydrogen bond O5-H···O1 1.62 Å, 2.86
4: O1-C2-C3-C4 0°; C3-C4-O5-H14 0°; C3-C4-C6-C7 180°; O1-C2-C11-O12 180°; C2-C11-O12-H20 179°; hydrogen bond O5-H···O1 1.62 Å, 3.05
5: O1-C2-C3-C4 0°; C3-C4-O5-H14 1°; C3-C4-C6-C7 2°; O1-C2-C11-O12 168°; C2-C11-O12-H20 -77°; hydrogen bond O5-H···O1 1.61 Å, 3.10